Bonds broken and formed (calculated, gas phase, 298.15 K, bond dissociation enthalpies in kcal/mol, ±0.6 kcal/mol):

NC(Cl)C(=O)OCCc1ccccc1 + hydrogen sulfide, S → NC(S)(Cl)C(=O)OCCc1ccccc1 + hydrogen, [H][H]; broken C-H in NC(Cl)C(=O)OCCc1ccccc1 84.8, S-H in hydrogen sulfide, S 90.9; formed C-S in NC(S)(Cl)C(=O)OCCc1ccccc1 56.1, H-H in hydrogen, [H][H] 104.1; ΔH 175.7 - 160.2 = 15.5 kcal/mol